Geometry (computed, gas phase, Å, at the energy minimum)

15
C7H5N3
C 0.22 0.26 -0.56
N -0.78 -0.56 -0.23
C 0.41 0.63 -1.96
C -0.38 0.19 -2.95
N -0.39 -1.03 4.50
H -0.20 0.49 -3.97
C -0.21 -0.72 3.40
C 1.09 0.76 0.42
H 1.90 1.43 0.15
H -1.20 -0.47 -2.74
H 1.24 1.29 -2.18
C -0.04 -0.36 2.02
N 0.97 0.46 1.71
H -1.72 -1.52 1.34
C -0.91 -0.86 1.06
SMILES: C=Cc1cnc(C#N)cn1

26
C10H14N2
H -1.06 -4.40 1.02
H -1.07 2.51 -2.53
H -1.42 -0.83 -1.26
H 1.66 1.17 -2.14
H -2.06 1.33 -1.67
H 1.67 -0.91 2.42
C -1.05 1.54 -2.02
H -0.21 -5.24 2.44
C 1.34 1.93 -1.43
H -1.46 2.50 0.51
C 0.03 0.29 -0.12
C 0.98 -0.89 1.59
C 0.22 -2.02 1.27
H 0.23 2.77 0.93
C -0.35 -4.36 1.83
C -0.72 -0.84 -0.43
N 0.89 0.25 0.91
C -0.48 2.70 0.11
H -0.51 3.66 -0.41
H -0.77 0.79 -2.76
C 0.36 -3.25 2.06
N -0.64 -1.98 0.25
H 2.07 1.99 -0.62
H 1.07 -3.21 2.87
H 1.31 2.89 -1.95
C -0.05 1.60 -0.87
SMILES: C=Cc1cnc(C(C)(C)C)cn1

18
C7H8N2O
H -0.09 -2.22 2.45
H 2.68 1.80 -0.90
C -0.78 0.55 -0.95
C 1.06 2.05 -1.87
C -0.37 -0.85 0.80
O 2.41 2.36 -1.64
C -2.08 -2.35 1.77
H -1.48 0.94 -1.68
C 0.94 -0.39 0.83
H -2.36 -3.10 2.50
N 1.40 0.54 -0.02
C 0.54 1.01 -0.91
H -2.82 -1.99 1.07
N -1.24 -0.36 -0.11
H 1.64 -0.77 1.56
H 0.93 1.69 -2.89
H 0.45 2.96 -1.77
C -0.83 -1.87 1.75
SMILES: C=Cc1cnc(CO)cn1